**Geometry and vibrations of F[C@@H]1CCCC[C@H]1Br, C6H10BrF, calculated (isolated molecules, Å, at the energy minimum)**

18
F[C@@H]1CCCC[C@H]1Br C6H10BrF
C 1.2590 -0.3851 -0.7027
H 1.7824 -0.7272 -1.5954
H -0.6592 2.3870 0.1013
H -0.1029 0.8749 -1.7973
C -1.1702 0.4132 0.7668
Br -2.6847 0.2771 -0.4663
H 0.7065 -2.3780 -0.0375
H -0.4727 -1.6132 -1.0957
H -1.3338 -1.6955 1.1950
H 2.0064 -0.2772 0.0862
C -0.5644 -0.9737 0.9244
C -0.1596 1.4356 0.2781
H 1.3377 1.7080 -1.2392
H 0.5501 1.5845 1.0966
F 0.3046 -0.8806 2.0197
C 0.2295 -1.4287 -0.2807
H -1.6216 0.7161 1.7068
C 0.5929 0.9627 -0.9600

Vibrational wavenumbers, cm⁻¹: 116, 158, 187, 244, 322, 349, 394, 462, 522, 675, 686, 814, 827, 878, 894, 921, 989, 1035, 1057, 1070, 1102, 1144, 1169, 1184, 1220, 1285, 1308, 1348, 1362, 1364, 1395, 1397, 1407, 1413, 1479, 1482, 1497, 1507, 3036, 3042, 3044, 3053, 3088, 3091, 3095, 3101, 3105, 3125
Zero-point energy: 96.4 kcal/mol
Entropy at 298.15 K (vibrations below 60 cm^-1 counted as 60): 367.9 J/(mol K)
Rotational constants (GHz): 2.174, 0.973, 0.860